Proton affinities (calculated, gas phase, 298.15 K, machine-learned potential, ±0.5 kcal/mol)

**COOC[Si](C)(C)C**

ion formed: atom; proton affinity (kcal/mol)
CO[OH+]C[Si](C)(C)C: O; 191.0

**COOCc1ccc(C#N)cc1**

COOCc1ccc(C#[NH+])cc1: N; 197.3
CO[OH+]Cc1ccc(C#N)cc1: O; 181.7
C[OH+]OCc1ccc(C#N)cc1: O; 180.4

**COOCc1ccc(C(F)(F)F)cc1**

CO[OH+]Cc1ccc(C(F)(F)F)cc1: O; 183.9
C[OH+]OCc1ccc(C(F)(F)F)cc1: O; 183.0

**COOCc1ccc(C)cc1**

CO[OH+]Cc1ccc(C)cc1: O; 192.3
C[OH+]OCc1ccc(C)cc1: O; 191.0